## Bonds broken and formed (calculated, isolated molecules, 298.15 K, bond dissociation enthalpies in kcal/mol, ±0.5 kcal/mol)

NCC=CC(=O)CC(=O)O + hydrogen bromide, Br → O=C(O)CBr + NCC=CC=O; broken C-C in NCC=CC(=O)CC(=O)O 78.5, Br-H in hydrogen bromide, Br 87.2; formed C-Br in O=C(O)CBr 62.0, C-H in NCC=CC=O 90.4; ΔH 165.7 - 152.4 = 13.3 kcal/mol

NCC=CC(=O)CCN + hydrogen peroxide, OO → NCCC(=O)C=CCO + hydroxylamine, NO; broken C-N in NCC=CC(=O)CCN 68.8, O-O in hydrogen peroxide, OO 50.1; formed C-O in NCCC(=O)C=CCO 76.8, N-O in hydroxylamine, NO 63.6; ΔH 118.9 - 140.4 = -21.5 kcal/mol

NCC=CC(=O)CN + water, O → NCC(=O)C=CC(N)O + hydrogen, [H][H]; broken C-H in NCC=CC(=O)CN 72.5, O-H in water, O 118.6; formed C-O in NCC(=O)C=CC(N)O 73.7, H-H in hydrogen, [H][H] 104.1; ΔH 191.1 - 177.8 = 13.3 kcal/mol

NCC=CC(=O)CO + hydrogen, [H][H] → O=CCO + C=CCN; broken C-C in NCC=CC(=O)CO 100.2, H-H in hydrogen, [H][H] 104.1; formed C-H in O=CCO 91.5, C-H in C=CCN 111.3; ΔH 204.3 - 202.8 = 1.5 kcal/mol

NCCC(=O)C=CCBr + hydrogen peroxide, OO → ethanolamine, NCCO + O=C(O)C=CCBr; broken C-C in NCCC(=O)C=CCBr 85.8, O-O in hydrogen peroxide, OO 50.1; formed C-O in ethanolamine, NCCO 96.7, C-O in O=C(O)C=CCBr 108.9; ΔH 135.9 - 205.6 = -69.7 kcal/mol